Conformers, computed (gas phase, atoms numbered as in the SMILES, hydrogens last, ±0.004 eV):

**Br/C=C/C=C\C=C/c1ccco1**

conformer	shape	energy above the lowest (eV)
1	C2-C3-C4-C5 180°; C4-C5-C6-C7 -180°; C6-C7-C8-C9 -180°	0.000
2	C2-C3-C4-C5 178°; C4-C5-C6-C7 171°; C6-C7-C8-C9 -24°	0.042
3	C2-C3-C4-C5 -39°; C4-C5-C6-C7 172°; C6-C7-C8-C9 177°	0.126
4	C2-C3-C4-C5 -36°; C4-C5-C6-C7 166°; C6-C7-C8-C9 -21°	0.143
5	C2-C3-C4-C5 175°; C4-C5-C6-C7 -55°; C6-C7-C8-C9 -6°	0.156

**Br/C=C/C=C\C=C\c1ccco1**

conformer	shape	energy above the lowest (eV)
1	C2-C3-C4-C5 -180°; C4-C5-C6-C7 -179°; C6-C7-C8-C9 179°	0.000
2	C2-C3-C4-C5 180°; C4-C5-C6-C7 -180°; C6-C7-C8-C9 -1°	0.056
3	C2-C3-C4-C5 -40°; C4-C5-C6-C7 176°; C6-C7-C8-C9 -179°	0.132
4	C2-C3-C4-C5 -172°; C4-C5-C6-C7 39°; C6-C7-C8-C9 -178°	0.146
5	C2-C3-C4-C5 174°; C4-C5-C6-C7 -38°; C6-C7-C8-C9 -14°	0.208

**NN[C@H]1CO[C@](CC2CCCCC2)(NO)[C@H]1B(O)O**

conformer	shape	energy above the lowest (eV)
1	H20-N1-N2-C3 172°; N1-N2-C3-C4 174°; O5-C6-C7-C8 -73°; C6-C7-C8-C9 65°; O5-C6-N14-O15 171°; C7 on C8 equatorial	0.000
2	H20-N1-N2-C3 153°; N1-N2-C3-C4 69°; O5-C6-C7-C8 -161°; C6-C7-C8-C9 172°; O5-C6-N14-O15 53°; C7 on C8 equatorial; hydrogen bond N2-H···O19 2.27 Å	0.132
3	H20-N1-N2-C3 78°; N1-N2-C3-C4 149°; O5-C6-C7-C8 72°; C6-C7-C8-C9 -84°; O5-C6-N14-O15 -65°; C7 on C8 equatorial; hydrogen bond N1-H···O18 2.11 Å	0.205
4	H20-N1-N2-C3 -74°; N1-N2-C3-C4 175°; O5-C6-C7-C8 172°; C6-C7-C8-C9 84°; O5-C6-N14-O15 -60°	0.235
5	H20-N1-N2-C3 138°; N1-N2-C3-C4 -81°; O5-C6-C7-C8 -36°; C6-C7-C8-C9 -52°; O5-C6-N14-O15 -164°; C7 on C8 equatorial	0.463

**NN[C@H]1CO[C@](CC2CCCCC2)(NO)[C@@H]1B(O)O**

conformer	shape	energy above the lowest (eV)
1	H20-N1-N2-C3 87°; N1-N2-C3-C4 -53°; O5-C6-C7-C8 162°; C6-C7-C8-C9 -170°; O5-C6-N14-O15 -57°; C7 on C8 equatorial; hydrogen bond O15-H···O18 1.99 Å	0.000
2	H20-N1-N2-C3 32°; N1-N2-C3-C4 77°; O5-C6-C7-C8 -163°; C6-C7-C8-C9 -60°; O5-C6-N14-O15 62°; C7 on C8 equatorial	0.048
3	H20-N1-N2-C3 85°; N1-N2-C3-C4 70°; O5-C6-C7-C8 76°; C6-C7-C8-C9 -56°; O5-C6-N14-O15 -56°; C7 on C8 axial	0.100
4	H20-N1-N2-C3 88°; N1-N2-C3-C4 73°; O5-C6-C7-C8 33°; C6-C7-C8-C9 -176°; O5-C6-N14-O15 65°; C7 on C8 equatorial	0.119
5	H20-N1-N2-C3 -85°; N1-N2-C3-C4 71°; O5-C6-C7-C8 78°; C6-C7-C8-C9 -61°; O5-C6-N14-O15 -156°; C7 on C8 equatorial	0.173

**NN[C@H]1CO[C@@](CC2CCCCC2)(NO)[C@H]1B(O)O**

conformer	shape	energy above the lowest (eV)
1	H20-N1-N2-C3 32°; N1-N2-C3-C4 66°; O5-C6-C7-C8 72°; C6-C7-C8-C9 178°; O5-C6-N14-O15 43°; C7 on C8 equatorial	0.000
2	H20-N1-N2-C3 -92°; N1-N2-C3-C4 71°; O5-C6-C7-C8 -76°; C6-C7-C8-C9 58°; O5-C6-N14-O15 -173°	0.200
3	H20-N1-N2-C3 32°; N1-N2-C3-C4 72°; O5-C6-C7-C8 55°; C6-C7-C8-C9 90°; O5-C6-N14-O15 166°; C7 on C8 equatorial; hydrogen bond N14-H···O18 2.19 Å	0.452
4	H20-N1-N2-C3 -155°; N1-N2-C3-C4 59°; O5-C6-C7-C8 176°; C6-C7-C8-C9 90°; O5-C6-N14-O15 -75°; C7 on C8 equatorial; hydrogen bond N2-H···O19 2.28 Å; hydrogen bond N14-H···O18 2.08 Å	0.483
5	H20-N1-N2-C3 32°; N1-N2-C3-C4 72°; O5-C6-C7-C8 64°; C6-C7-C8-C9 -61°; O5-C6-N14-O15 164°; hydrogen bond N14-H···O18 2.21 Å	0.736

**OCC[C@@H]1C=C[C@H](B(O)O)C=C1**

conformer	shape	energy above the lowest (eV)
1	H13-O1-C2-C3 -158°; O1-C2-C3-C4 -71°; C2-C3-C4-C5 70°; C6-C7-B8-O9 143°; C7-B8-O9-H22 177°; hydrogen bond O10-H···O1 1.87 Å	0.000
2	H13-O1-C2-C3 -161°; O1-C2-C3-C4 -70°; C2-C3-C4-C5 69°; C6-C7-B8-O9 144°; C7-B8-O9-H22 -3°; hydrogen bond O10-H···O1 1.89 Å	0.107
3	H13-O1-C2-C3 -179°; O1-C2-C3-C4 80°; C2-C3-C4-C5 -39°; C6-C7-B8-O9 -27°; C7-B8-O9-H22 2°; hydrogen bond O9-H···O1 2.03 Å	0.116